Electron affinities of radicals (calculated, gas phase, 298.15 K, ±0.6 kcal/mol):

{"radical": "[CH2]C(=O)c1cccnc1C(=O)OO", "anion": "[CH2-]C(=O)c1cccnc1C(=O)OO", "electron_affinity_kcal_per_mol": 72.2}
{"radical": "CC(=O)c1cccnc1C(=O)O[O]", "anion": "CC(=O)c1cccnc1C(=O)O[O-]", "electron_affinity_kcal_per_mol": 69.8}
{"radical": "[C]#CCC=CC=NC(=O)O", "anion": "[C-]#CCC=CC=NC(=O)O", "electron_affinity_kcal_per_mol": 79.2}
{"radical": "C#CCC=CC=NC([O])=O", "anion": "C#CCC=CC=NC(=O)[O-]", "electron_affinity_kcal_per_mol": 83.9}
{"radical": "CN(C[S])C(=O)CC1CC1", "anion": "CN(C[S-])C(=O)CC1CC1", "electron_affinity_kcal_per_mol": 61.1}
{"radical": "CN(CS)C(=O)[CH]C1CC1", "anion": "CN(CS)C(=O)[CH-]C1CC1", "electron_affinity_kcal_per_mol": 39.0}
{"radical": "O=C1[N]C(C2CO2)C1c1cccs1", "anion": "O=C1[N-]C(C2CO2)C1c1cccs1", "electron_affinity_kcal_per_mol": 75.3}
{"radical": "O=C1NC(C2CO2)[C]1c1cccs1", "anion": "O=C1NC(C2CO2)[C-]1c1cccs1", "electron_affinity_kcal_per_mol": 47.3}
{"radical": "[O]P(=O)(O)OC=CBr", "anion": "O=P([O-])(O)OC=CBr", "electron_affinity_kcal_per_mol": 112.3}
{"radical": "[CH2]S(=O)(=O)CCc1cccc(O)c1", "anion": "[CH2-]S(=O)(=O)CCc1cccc(O)c1", "electron_affinity_kcal_per_mol": 53.9}
{"radical": "CS(=O)(=O)[CH]Cc1cccc(O)c1", "anion": "CS(=O)(=O)[CH-]Cc1cccc(O)c1", "electron_affinity_kcal_per_mol": 51.1}
{"radical": "CS(=O)(=O)CCc1cccc([O])c1", "anion": "CS(=O)(=O)CCc1cccc([O-])c1", "electron_affinity_kcal_per_mol": 63.7}